# Reaction thermochemistry, calculated (isolated molecules, 298.15 K, ±0.7 kcal/mol)

reaction: reaction enthalpy (kcal/mol)
- NC(=O)CC(=O)CC1CC1 + hydrogen ([H][H]) ⇌ CCCCC(=O)CC(N)=O: -36.6
- NC(=O)CC(=O)CC1CC1 + methane (C) ⇌ CCC(N)=O + O=CCC1CC1: 10.5
- COC(=O)C1CCCCC1C(C)=O + methanol (CO) ⇌ COC(=O)C1CCCCC1C(C)(O)OC: -6.2
- COC(=O)C1CCCCC1C(C)=O + water (O) ⇌ COC(=O)C1CCCCC1C(C)(O)O: -2.5
- CN(C)COC(=O)CCO ⇌ CN(C)COC(=O)CC=O + hydrogen ([H][H]): 21.3
- CN(C)COC(=O)CCO ⇌ C=CC(=O)OCN(C)C + water (O): 10.4
- CC(=O)C1(Br)CCC(C#N)C1 + methane (C) ⇌ CC1(Br)CCC(C#N)C1 + acetaldehyde (CC=O): 5.5
- CC(=O)C1(Br)CCC(C#N)C1 + methanol (CO) ⇌ COC(C)(O)C1(Br)CCC(C#N)C1: -9.1
- CC(=O)OCCC(F)F + methane (C) ⇌ ethane (CC) + O=COCCC(F)F: 10.1
- CC(=O)OCCC(F)F + chlorine (ClCl) ⇌ O=C(CCl)OCCC(F)F + hydrogen chloride (Cl): -22.5
- CSC1CCC(NC(C)=O)CC1 + methane (C) ⇌ ethane (CC) + CSC1CCC(NC=O)CC1: 8.7
- CSC1CCC(NC(C)=O)CC1 + water (O) ⇌ acetic acid (CC(=O)O) + CSC1CCC(N)CC1: 5.4
- CC(=O)NN1CCOC(C(N)=O)C1 + water (O) ⇌ acetic acid (CC(=O)O) + NC(=O)C1CN(N)CCO1: 2.7
- CC(=O)NN1CCOC(C(N)=O)C1 + methane (C) ⇌ CC(=O)NN1CCOC(C)C1 + formamide (NC=O): 7.4
- CC(=N)OCc1ccc(F)cc1 + nitric acid (O[N+](=O)[O-]) ⇌ CC(=N)OCc1ccc(F)cc1[N+](=O)[O-] + water (O): -26.6
- CC(=N)OCc1ccc(F)cc1 + chlorine (ClCl) ⇌ CC(=N)OCc1ccc(F)c(Cl)c1 + hydrogen chloride (Cl): -26.8